Conformers, calculated (gas phase, atoms numbered as in the SMILES, hydrogens last, ±0.4 kJ/mol)

**CC(=O)/N=C\CCl**

conformer: shape, ΔE (kJ/mol)
- 1: C1-C2-N4-C5 118°; N4-C5-C6-Cl7 -133°, 0.0
- 2: C1-C2-N4-C5 -112°; N4-C5-C6-Cl7 127°, 0.1

**CC(=O)/N=C/CN**

- 1: C1-C2-N4-C5 131°; N4-C5-C6-N7 -3°; C5-C6-N7-H14 -58°, 0.0
- 2: C1-C2-N4-C5 178°; N4-C5-C6-N7 1°; C5-C6-N7-H14 -57°, 5.5

**CC(=O)/N=C/CO**

- 1: C1-C2-N4-C5 -139°; N4-C5-C6-O7 1°; C5-C6-O7-H14 -1°; hydrogen bond O7-H···N4 2.07 Å, 0.0
- 2: C1-C2-N4-C5 -131°; N4-C5-C6-O7 -130°; C5-C6-O7-H14 70°, 13.8
- 3: C1-C2-N4-C5 -136°; N4-C5-C6-O7 -155°; C5-C6-O7-H14 -77°, 16.9

**CC(=O)/N=C\N(C)C**

- 1: C1-C2-N4-C5 149°; N4-C5-N6-C7 -5°, 0.0
- 2: C1-C2-N4-C5 -150°; N4-C5-N6-C7 7°, 7.7

**CC(=O)/N=C\OC(C)=O**

- 1: C1-C2-N4-C5 -97°; N4-C5-O6-C7 -178°; C5-O6-C7-C8 180°, 0.0
- 2: C1-C2-N4-C5 -128°; N4-C5-O6-C7 40°; C5-O6-C7-C8 -160°, 6.7

**CC(=O)/N=C/Oc1ccccc1**

- 1: C1-C2-N4-C5 -146°; N4-C5-O6-C7 4°; C5-O6-C7-C8 -110°, 0.0
- 2: C1-C2-N4-C5 -144°; N4-C5-O6-C7 4°; C5-O6-C7-C8 81°, 0.1
- 3: C1-C2-N4-C5 -145°; N4-C5-O6-C7 3°; C5-O6-C7-C8 -96°, 0.2
- 4: C1-C2-N4-C5 -180°; N4-C5-O6-C7 0°; C5-O6-C7-C8 -91°, 2.8
- 5: C1-C2-N4-C5 -180°; N4-C5-O6-C7 -180°; C5-O6-C7-C8 -92°, 11.5